Calculated reaction enthalpies from bond strengths (isolated molecules, 298.15 K, bond dissociation enthalpies in kcal/mol, ±0.6 kcal/mol):

CC(C)(C)c1cc(Cl)cc(Cc2ccccc2)c1 + chlorine (ClCl) → Clc1cc(Cl)cc(Cc2ccccc2)c1 + CC(C)(C)Cl; broken C-C in CC(C)(C)c1cc(Cl)cc(Cc2ccccc2)c1 99.0, Cl-Cl in chlorine (ClCl) 57.8; formed C-Cl in Clc1cc(Cl)cc(Cc2ccccc2)c1 96.4, C-Cl in CC(C)(C)Cl 85.4; ΔH 156.8 - 181.8 = -25.0 kcal/mol

CC(C)c1cc(Br)cc(N(C)C)c1 + methane (C) → Cc1cc(C(C)C)cc(N(C)C)c1 + hydrogen bromide (Br); broken C-Br in CC(C)c1cc(Br)cc(N(C)C)c1 82.5, C-H in methane (C) 104.7; formed C-C in Cc1cc(C(C)C)cc(N(C)C)c1 102.5, Br-H in hydrogen bromide (Br) 87.2; ΔH 187.2 - 189.7 = -2.5 kcal/mol